Geometry and vibrations of CC(=O)[C@H]1CC[C@H]2NCO[C@H](C(=O)O[C@@]34C[C@@H]3CCCS4)[C@@H]21, C16H23NO4S (calculated, isolated molecules, Å, at the energy minimum):

45
C16H23NO4S
C -1.37 2.19 -2.08
C -0.65 1.91 -0.78
O 0.41 2.46 -0.52
C -1.28 0.96 0.19
C -2.38 1.64 1.06
C -3.35 0.51 1.48
C -2.73 -0.75 0.91
N -3.61 -1.88 0.67
C -2.84 -2.91 0.02
O -2.20 -2.50 -1.20
C -1.34 -1.39 -1.09
C -0.01 -1.72 -0.42
O 0.21 -2.60 0.37
O 0.90 -0.80 -0.82
C 2.13 -0.79 -0.12
C 3.22 -1.68 -0.63
C 3.24 -0.20 -0.95
C 4.23 0.81 -0.43
C 4.29 0.95 1.09
C 2.90 1.12 1.67
S 2.00 -0.46 1.62
C -2.05 -0.24 -0.36
H -2.43 2.37 -1.91
H -1.28 1.31 -2.73
H -0.92 3.04 -2.57
H -0.48 0.61 0.85
H -2.90 2.41 0.49
H -1.92 2.14 1.92
H -4.33 0.66 1.02
H -3.50 0.45 2.55
H -1.95 -1.11 1.59
H -4.37 -1.60 0.07
H -2.09 -3.27 0.71
H -3.49 -3.73 -0.29
H -1.10 -1.10 -2.11
H 3.90 -2.07 0.12
H 2.97 -2.36 -1.44
H 2.89 0.01 -1.95
H 3.95 1.78 -0.85
H 5.22 0.57 -0.82
H 4.77 0.09 1.55
H 4.89 1.83 1.32
H 2.32 1.88 1.14
H 2.94 1.37 2.73
H -2.84 0.10 -1.04

Frequencies (harmonic, cm-1): 24, 38, 56, 58, 83, 95, 99, 112, 124, 148, 155, 167, 200, 213, 246, 269, 300, 322, 334, 350, 370, 372, 393, 414, 421, 469, 484, 512, 540, 555, 589, 592, 613, 633, 672, 698, 725, 763, 789, 809, 825, 846, 860, 877, 892, 910, 924, 932, 941, 944, 953, 990, 995, 1008, 1021, 1034, 1037, 1055, 1056, 1080, 1095, 1102, 1110, 1125, 1138, 1155, 1170, 1181, 1186, 1190, 1202, 1217, 1223, 1243, 1263, 1272, 1282, 1286, 1300, 1308, 1308, 1321, 1340, 1344, 1348, 1376, 1379, 1389, 1394, 1396, 1398, 1413, 1424, 1431, 1471, 1477, 1484, 1488, 1490, 1494, 1496, 1500, 1516, 1519, 1757, 1811, 3002, 3019, 3032, 3036, 3040, 3046, 3052, 3058, 3073, 3074, 3075, 3085, 3086, 3109, 3110, 3115, 3127, 3144, 3155, 3158, 3162, 3241, 3493
Zero-point energy: 1001 kJ/mol
Entropy at 298.15 K (vibrations below 60 cm^-1 counted as 60): 618.7 J/(mol K)
Rotational constants (GHz): 0.437, 0.209, 0.180